Enthalpies of isomers (computed, isolated molecules, 298.15 K)

**C16H14FN (±1.2 kJ/mol)**

isomer	ΔH relative to the lowest isomer listed (kJ/mol)
Fc1ccc([C@H]2C[C@H]2/C=C\c2ccncc2)cc1	9
Fc1ccc([C@H]2C[C@@H]2/C=C\c2ccncc2)cc1	3
Fc1ccc([C@H]2C[C@@H]2/C=C/c2ccncc2)cc1	1
Fc1ccc([C@H]2C[C@H]2/C=C/c2ccncc2)cc1	0

**C16H29N3O3 (±4 kJ/mol)**

isomer	ΔH relative to the lowest isomer listed (kJ/mol)
NN[C@H]1CC[C@H](OC[C@H]2NCC[C@@H]2O[C@]23CCO[C@H]2CC3)C1	301
CN[C@H]1CC[C@@H](OC)[C@H]1NC(=O)[C@H]1CCC[C@@H]2C[C@]2(NO)C1	239
CC1(C)CCC[C@](CCO)(/N=N/[C@]2(C)OC[C@H]2C(N)=O)CC1	131
N[C@H]1C[C@H](C[C@H]2CCCC[C@@H]3COCN[C@H]3N2)C[C@H]1C(=O)O	0

**C10H16 (±1.9 kJ/mol)**

isomer	ΔH relative to the lowest isomer listed (kJ/mol)
C=CC[C@H]1C[C@H]1/C=C/CC	1
C=CC/C=C\[C@H]1C[C@@H]1CC	0

**C7H13NOS (±0.8 kJ/mol)**

isomer	ΔH relative to the lowest isomer listed (kJ/mol)
C=CCC/N=C(/CS)OC	15
C=CCC/N=C(\CS)OC	0

**C9H10O2 (±0.9 kJ/mol)**

isomer	ΔH relative to the lowest isomer listed (kJ/mol)
C=CCO/C=C\c1ccco1	1
C=CCO/C=C/c1ccco1	0

**C14H29N3O3 (±1.3 kJ/mol)**

isomer	ΔH relative to the lowest isomer listed (kJ/mol)
CCO[C@]12CCN([C@](C)(CNO)NC)[C@@H]1CCCCO2	32
CCO[C@]12CCN([C@@](C)(CNO)NC)[C@@H]1CCCCO2	25
CCO[C@]12CCN([C@](C)(CNO)NC)[C@H]1CCCCO2	12
CCO[C@]12CCN([C@@](C)(CNO)NC)[C@H]1CCCCO2	0

**C18H18BrN3O2 (±1.4 kJ/mol)**

isomer	ΔH relative to the lowest isomer listed (kJ/mol)
COC(=O)[C@H]1CCc2ncncc2[C@H](/N=C\c2cccc(Br)c2)C1	24
COC(=O)[C@H]1CCc2ncncc2[C@@H](/N=C\c2cccc(Br)c2)C1	22
COC(=O)[C@H]1CCc2ncncc2[C@@H](/N=C/c2cccc(Br)c2)C1	2
COC(=O)[C@H]1CCc2ncncc2[C@H](/N=C/c2cccc(Br)c2)C1	0

**C11H14N4S2 (±1.1 kJ/mol)**

isomer	ΔH relative to the lowest isomer listed (kJ/mol)
CC[C@H]1C[C@@H](CSc2ncsn2)c2cn[nH]c21	2
CC[C@H]1C[C@H](CSc2ncsn2)c2cn[nH]c21	0